Computed conformers of N#C[C@@H]1CCC[C@@H](N)O1 (gas phase, atoms numbered as in the SMILES, hydrogens last, from a machine-learned potential, ±0.004 eV)

conformer,shape,energy above the lowest (eV)
1,C6-C7-N8-H18 62°; C2 on C3 axial; N8 on C7 equatorial,0.000
2,C6-C7-N8-H18 176°; C2 on C3 equatorial; N8 on C7 axial,0.140
3,C6-C7-N8-H18 -47°; C2 on C3 equatorial; N8 on C7 axial,0.141
4,C6-C7-N8-H18 -51°; C2 on C3 axial; N8 on C7 equatorial,0.157

19
N#C[C@@H]1CCC[C@@H](N)O1 conformer 1, 0.000 eV
N -2.164 2.190 0.955
C -1.660 1.552 0.133
C -1.006 0.709 -0.898
C -1.338 -0.764 -0.672
C -0.649 -1.269 0.587
C 0.842 -0.953 0.531
C 1.067 0.526 0.288
N 2.451 0.829 0.170
O 0.385 0.936 -0.922
H -1.379 1.041 -1.866
H -0.975 -1.310 -1.544
H -2.419 -0.891 -0.616
H -0.809 -2.341 0.701
H -1.091 -0.786 1.462
H 1.313 -1.508 -0.285
H 1.341 -1.234 1.457
H 0.651 1.111 1.115
H 2.850 0.342 -0.622
H 2.589 1.820 0.027

19
N#C[C@@H]1CCC[C@@H](N)O1 conformer 2, 0.140 eV
N 2.070 -0.255 -3.280
C 1.514 -0.077 -2.283
C 0.854 0.116 -0.985
C 0.960 -1.137 -0.121
C 0.197 -0.907 1.178
C -1.230 -0.469 0.867
C -1.251 0.741 -0.054
N -0.860 1.931 0.641
O -0.488 0.463 -1.249
H 1.370 0.945 -0.484
H 2.010 -1.365 0.063
H 0.524 -1.971 -0.673
H 0.189 -1.817 1.777
H 0.711 -0.150 1.777
H -1.749 -1.283 0.360
H -1.780 -0.231 1.776
H -2.250 0.900 -0.452
H -0.815 2.725 0.018
H 0.023 1.843 1.122

19
N#C[C@@H]1CCC[C@@H](N)O1 conformer 3, 0.141 eV
N -0.813 -1.465 3.554
C -0.649 -1.122 2.463
C -0.395 -0.734 1.070
C 1.093 -0.779 0.745
C 1.301 -0.302 -0.687
C 0.657 1.069 -0.868
C -0.798 1.058 -0.423
N -1.593 0.224 -1.303
O -0.922 0.575 0.909
H -0.933 -1.429 0.420
H 1.464 -1.794 0.886
H 1.619 -0.128 1.446
H 2.365 -0.250 -0.916
H 0.853 -1.018 -1.377
H 1.183 1.805 -0.259
H 0.718 1.401 -1.906
H -1.173 2.080 -0.343
H -1.400 0.432 -2.273
H -2.579 0.376 -1.139

19
N#C[C@@H]1CCC[C@@H](N)O1 conformer 4, 0.157 eV
N -3.086 -0.827 -0.272
C -2.056 -0.612 -0.751
C -0.719 -0.354 -1.342
C 0.275 -1.427 -0.905
C 0.586 -1.285 0.579
C 1.013 0.148 0.883
C -0.030 1.124 0.377
N 0.431 2.480 0.499
O -0.262 0.939 -1.021
H -0.839 -0.361 -2.424
H 1.181 -1.279 -1.495
H -0.126 -2.414 -1.137
H 1.366 -1.987 0.869
H -0.304 -1.536 1.162
H 1.955 0.384 0.385
H 1.150 0.289 1.956
H -0.986 0.936 0.890
H 0.771 2.651 1.435
H -0.320 3.131 0.313